Calculated enthalpies of homolysis of O=CC(CCCl)C(=O)O (gas phase, 298.15 K, from a machine-learned potential, ±0.5 kcal/mol)

bond,radicals formed,enthalpy of homolysis (kcal/mol)
C-C,formyl radical ([CH]=O) + O=C(O)[CH]CCCl,75.8
C-C,O=C[CH]C(=O)O + [CH2]CCl,80.7
C-C,[CH2]C(C=O)C(=O)O + [CH2]Cl,90.5
C-Cl,[CH2]CC(C=O)C(=O)O + chlorine atom ([Cl]),86.2
C-C,O=C[CH]CCCl + O=[C]O,81.7
C-O,O=[C]C(C=O)CCCl + hydroxyl radical ([OH]),109.3
C-H,O=[C]C(CCCl)C(=O)O + hydrogen atom ([H]),90.4
C-H,O=C[C](CCCl)C(=O)O + hydrogen atom ([H]),86.6
C-H,O=CC([CH]CCl)C(=O)O + hydrogen atom ([H]),101.3
C-H,O=CC(C[CH]Cl)C(=O)O + hydrogen atom ([H]),98.1
O-H,[O]C(=O)C(C=O)CCCl + hydrogen atom ([H]),111.2